Conformers (calculated, isolated molecules, atoms numbered as in the SMILES, hydrogens last, from a machine-learned potential, ±0.4 kJ/mol)

**FC(F)(F)C1=C[C@H](C2CCC2)C1**

conformer	shape	energy above the lowest (kJ/mol)
1	F1-C2-C5-C6 0°; C6-C7-C8-C9 78°	0.0
2	F1-C2-C5-C6 1°; C6-C7-C8-C9 -53°	1.0
3	F1-C2-C5-C6 -121°; C6-C7-C8-C9 82°	2.0
4	F1-C2-C5-C6 0°; C6-C7-C8-C9 -41°	2.3

**C[C@H](c1nnc(CCO)o1)n1ncnc1C(=O)NC(N)=O**

conformer	shape	energy above the lowest (kJ/mol)
1	C1-C2-C3-N4 137°; N5-C6-C7-C8 -9°; C6-C7-C8-O9 63°; C7-C8-O9-H30 -67°; C1-C2-N11-N12 61°; hydrogen bond O9-H···N5 2.18 Å; hydrogen bond N20-H···O17 1.95 Å	0.0
2	C1-C2-C3-N4 25°; N5-C6-C7-C8 149°; C6-C7-C8-O9 -55°; C7-C8-O9-H30 82°; C1-C2-N11-N12 30°; hydrogen bond O9-H···O17 2.18 Å; hydrogen bond N20-H···O17 1.98 Å	3.9
3	C1-C2-C3-N4 -157°; N5-C6-C7-C8 -80°; C6-C7-C8-O9 -63°; C7-C8-O9-H30 174°; C1-C2-N11-N12 -106°; hydrogen bond N20-H···O17 1.94 Å	12.4
4	C1-C2-C3-N4 -164°; N5-C6-C7-C8 100°; C6-C7-C8-O9 177°; C7-C8-O9-H30 70°; C1-C2-N11-N12 -105°; hydrogen bond N20-H···O17 1.95 Å	13.0
5	C1-C2-C3-N4 146°; N5-C6-C7-C8 -4°; C6-C7-C8-O9 177°; C7-C8-O9-H30 74°; C1-C2-N11-N12 81°; hydrogen bond N20-H···O17 1.95 Å	14.1

**C=C[C@H]1[C@H](S(C)(=O)=O)CC[C@@]1(CCO)C(=O)O**

conformer	shape	energy above the lowest (kJ/mol)
1	C1-C2-C3-C4 118°; C3-C4-S5-C6 65°; C10-C11-C12-C13 -175°; C11-C12-C13-O14 -51°; C12-C13-O14-H34 -58°	0.0
2	C1-C2-C3-C4 127°; C3-C4-S5-C6 -179°; C10-C11-C12-C13 51°; C11-C12-C13-O14 50°; C12-C13-O14-H34 50°; hydrogen bond O14-H···O16 2.24 Å	2.5
3	C1-C2-C3-C4 121°; C3-C4-S5-C6 64°; C10-C11-C12-C13 55°; C11-C12-C13-O14 58°; C12-C13-O14-H34 -80°	5.1
4	C1-C2-C3-C4 131°; C3-C4-S5-C6 -178°; C10-C11-C12-C13 66°; C11-C12-C13-O14 -67°; C12-C13-O14-H34 -178°	6.9
5	C1-C2-C3-C4 126°; C3-C4-S5-C6 175°; C10-C11-C12-C13 56°; C11-C12-C13-O14 179°; C12-C13-O14-H34 -68°	9.4

**C=C[C@H]1[C@@H](S(C)(=O)=O)CC[C@]1(CCO)C(=O)O**

conformer	shape	energy above the lowest (kJ/mol)
1	C1-C2-C3-C4 125°; C3-C4-S5-C6 -57°; C10-C11-C12-C13 177°; C11-C12-C13-O14 57°; C12-C13-O14-H34 61°	0.0
2	C1-C2-C3-C4 116°; C3-C4-S5-C6 -82°; C10-C11-C12-C13 -62°; C11-C12-C13-O14 -179°; C12-C13-O14-H34 -64°	5.0
3	C1-C2-C3-C4 126°; C3-C4-S5-C6 -72°; C10-C11-C12-C13 -53°; C11-C12-C13-O14 83°; C12-C13-O14-H34 176°	5.8
4	C1-C2-C3-C4 118°; C3-C4-S5-C6 -168°; C10-C11-C12-C13 -173°; C11-C12-C13-O14 -59°; C12-C13-O14-H34 -47°	7.5
5	C1-C2-C3-C4 122°; C3-C4-S5-C6 75°; C10-C11-C12-C13 -65°; C11-C12-C13-O14 178°; C12-C13-O14-H34 64°	10.2